## Conformers, calculated (gas phase, atoms numbered as in the SMILES, hydrogens last, ±0.4 kJ/mol)

### COC(=O)NCc1cnncc1N(C)C

conformer,shape,energy above the lowest (kJ/mol)
1,C1-O2-C3-O4 -1°; O2-C3-N5-C6 173°; C3-N5-C6-C7 -100°; N5-C6-C7-C8 29°; C11-C12-N13-C14 -14°,0.00
2,C1-O2-C3-O4 2°; O2-C3-N5-C6 -173°; C3-N5-C6-C7 -163°; N5-C6-C7-C8 134°; C11-C12-N13-C14 118°,0.56
3,C1-O2-C3-O4 -1°; O2-C3-N5-C6 165°; C3-N5-C6-C7 -83°; N5-C6-C7-C8 116°; C11-C12-N13-C14 -21°,1.25
4,C1-O2-C3-O4 -1°; O2-C3-N5-C6 175°; C3-N5-C6-C7 -75°; N5-C6-C7-C8 -40°; C11-C12-N13-C14 -20°,2.53

### CCCC(=O)CP(C)C

conformer,shape,energy above the lowest (kJ/mol)
1,C1-C2-C3-C4 -70°; C2-C3-C4-O5 -17°; C3-C4-C6-P7 -83°; C4-C6-P7-C8 -173°,0.00
2,C1-C2-C3-C4 -180°; C2-C3-C4-O5 6°; C3-C4-C6-P7 86°; C4-C6-P7-C8 176°,0.90
3,C1-C2-C3-C4 -179°; C2-C3-C4-O5 -8°; C3-C4-C6-P7 -101°; C4-C6-P7-C8 42°,1.21
4,C1-C2-C3-C4 73°; C2-C3-C4-O5 4°; C3-C4-C6-P7 -86°; C4-C6-P7-C8 -74°,1.59
5,C1-C2-C3-C4 73°; C2-C3-C4-O5 4°; C3-C4-C6-P7 -103°; C4-C6-P7-C8 -60°,2.25

### C(=C/Oc1ccccc1)/OCc1cccs1

conformer,shape,energy above the lowest (kJ/mol)
1,C1-C2-O3-C4 141°; C2-O3-C4-C5 160°; C2-C1-O10-C11 -22°; C1-O10-C11-C12 -62°; O10-C11-C12-C13 133°,0.00
2,C1-C2-O3-C4 -129°; C2-O3-C4-C5 -159°; C2-C1-O10-C11 123°; C1-O10-C11-C12 -67°; O10-C11-C12-C13 114°,5.00
3,C1-C2-O3-C4 -147°; C2-O3-C4-C5 24°; C2-C1-O10-C11 180°; C1-O10-C11-C12 70°; O10-C11-C12-C13 24°,11.52
4,C1-C2-O3-C4 53°; C2-O3-C4-C5 -152°; C2-C1-O10-C11 -139°; C1-O10-C11-C12 176°; O10-C11-C12-C13 -63°,12.54

### C(=C\Oc1ccccc1)/OCc1cccs1

conformer,shape,energy above the lowest (kJ/mol)
1,C1-C2-O3-C4 -128°; C2-O3-C4-C5 17°; C2-C1-O10-C11 -6°; C1-O10-C11-C12 -67°; O10-C11-C12-C13 138°,0.00
2,C1-C2-O3-C4 -128°; C2-O3-C4-C5 -166°; C2-C1-O10-C11 -4°; C1-O10-C11-C12 -68°; O10-C11-C12-C13 -35°,2.11
3,C1-C2-O3-C4 -130°; C2-O3-C4-C5 15°; C2-C1-O10-C11 -3°; C1-O10-C11-C12 -69°; O10-C11-C12-C13 -34°,2.16
4,C1-C2-O3-C4 -127°; C2-O3-C4-C5 19°; C2-C1-O10-C11 -121°; C1-O10-C11-C12 62°; O10-C11-C12-C13 -112°,2.89
5,C1-C2-O3-C4 -128°; C2-O3-C4-C5 -162°; C2-C1-O10-C11 -123°; C1-O10-C11-C12 63°; O10-C11-C12-C13 73°,5.84